Computed geometry (isolated molecules, Å, at the energy minimum)

16
C4H6F3NOS
H 0.015 -0.361 -1.815
C 0.743 0.056 0.564
F 3.205 -1.115 0.945
N -0.857 -0.201 -1.315
C -3.320 0.231 -0.021
O 1.716 -0.220 -0.444
H -3.370 -0.757 -0.467
S -1.897 0.341 1.069
H 0.796 -0.698 1.349
H -4.190 0.411 0.604
F 3.348 0.974 0.482
C -0.618 0.023 -0.090
F 3.768 -0.492 -1.040
H -3.250 0.981 -0.802
C 2.987 -0.212 -0.016
H 0.923 1.039 0.998
SMILES: CSC(=N)COC(F)(F)F

18
C4H9NO2S2
S -1.230 -1.379 0.983
C 0.300 -0.780 0.372
H 2.011 -0.022 0.617
N 1.214 -0.368 1.152
S 0.731 0.786 -1.852
H -1.868 -1.525 3.235
H -1.502 1.459 -1.527
H -0.116 -1.815 3.056
C -0.534 1.834 -1.208
O 1.991 1.216 -1.316
H -0.577 -1.148 -1.586
H -0.453 1.866 -0.125
C -0.954 -1.198 2.747
H -0.347 2.816 -1.635
H -0.744 -0.160 2.985
H 1.168 -1.446 -1.489
O 0.554 0.670 -3.267
C 0.356 -0.807 -1.141
SMILES: CSC(=N)CS(C)(=O)=O

19
C6H11NS
H -1.407 -1.979 2.144
H 1.792 -0.844 -1.245
C 1.236 -0.105 -1.802
C 1.583 1.323 -1.558
H -1.001 0.689 2.222
C -1.092 0.754 1.137
H 1.486 2.024 -2.373
H 2.366 1.522 -0.842
H 1.086 0.027 2.101
N 1.286 0.138 1.109
H -0.584 -2.082 0.567
H 0.898 -0.394 -2.785
S -2.338 -0.422 0.556
C -1.543 -1.955 1.064
H -2.209 -2.764 0.772
H -1.485 1.738 0.876
H -0.623 1.047 -1.445
C 0.307 0.756 -0.980
C 0.245 0.528 0.482
SMILES: CSCC(=N)C1CC1

16
C4H9NS2
C 0.635 -1.727 1.982
C -0.178 0.088 -0.622
N -1.371 0.137 -0.190
H -1.050 2.782 -0.113
H -1.541 2.409 -1.775
H 1.753 -0.849 -0.477
C 0.721 -1.136 -0.687
H -1.639 -0.793 0.142
H 0.696 -1.532 -1.703
S 0.623 1.513 -1.262
S 0.228 -2.480 0.396
H 1.697 -1.501 2.034
C -0.712 2.708 -1.141
H 0.386 -2.454 2.750
H 0.052 -0.822 2.143
H -0.300 3.657 -1.477
SMILES: CSCC(=N)SC

15
C4H9NS
H -0.662 3.192 0.081
H -0.892 -2.083 -1.515
H 1.095 0.094 1.574
H 0.233 -0.803 -2.015
C 0.032 -1.566 -1.264
H 2.047 -0.472 0.183
C -0.454 2.222 0.527
H -1.723 -1.697 0.536
H -0.242 2.349 1.586
C 1.093 -0.050 0.496
C -0.048 -0.943 0.100
H 0.854 -2.282 -1.294
N -1.004 -1.091 0.932
H -1.315 1.571 0.403
S 0.985 1.559 -0.329
SMILES: CSCC(C)=N